Isomers, calculated (gas phase, 298.15 K)

**C16H15NS (±0.8 kcal/mol)**

{"isomer": "Cc1ccc(CSc2cccc3ccccc23)[nH]1", "delta_h_relative_to_the_lowest_isomer_listed_kcal_per_mol": 0.0}
{"isomer": "CSc1c[nH]c2cc(Cc3ccccc3)ccc12", "delta_h_relative_to_the_lowest_isomer_listed_kcal_per_mol": 1.4}
{"isomer": "Nc1ccc(/C=C/C=C/C=C/c2cccs2)cc1", "delta_h_relative_to_the_lowest_isomer_listed_kcal_per_mol": 30.5}
{"isomer": "Nc1ccc([C@H]2C=C[C@@H](c3cccs3)C=C2)cc1", "delta_h_relative_to_the_lowest_isomer_listed_kcal_per_mol": 26.0}
{"isomer": "N#Cc1ccc(CSCCc2ccccc2)cc1", "delta_h_relative_to_the_lowest_isomer_listed_kcal_per_mol": 8.2}
{"isomer": "C(=C\\c1nccc2c1CSCC2)/c1ccccc1", "delta_h_relative_to_the_lowest_isomer_listed_kcal_per_mol": 12.1}
{"isomer": "CSc1ccc2c(Cc3ccccc3)c[nH]c2c1", "delta_h_relative_to_the_lowest_isomer_listed_kcal_per_mol": 1.5}
{"isomer": "C(=N\\c1ccccc1)/[C@@H]1CCc2ccccc2S1", "delta_h_relative_to_the_lowest_isomer_listed_kcal_per_mol": 11.9}

**C12H11ClN2O3 (±0.3 kcal/mol)**

{"isomer": "CCOc1cc(/C=C/[N+](=O)[O-])c(C)c(Cl)c1C#N", "delta_h_relative_to_the_lowest_isomer_listed_kcal_per_mol": 0.0}
{"isomer": "CCOc1cc(/C=C\\[N+](=O)[O-])c(C)c(Cl)c1C#N", "delta_h_relative_to_the_lowest_isomer_listed_kcal_per_mol": 3.7}

**C15H18N2OS (±0.3 kcal/mol)**

{"isomer": "C#Cc1ccc(OC[C@@]23CCNC[C@]2(N)CS3)cc1", "delta_h_relative_to_the_lowest_isomer_listed_kcal_per_mol": 0.0}
{"isomer": "C#Cc1ccc(OC[C@@]23CCNC[C@@]2(N)CS3)cc1", "delta_h_relative_to_the_lowest_isomer_listed_kcal_per_mol": 15.5}

**C12H17NO (±0.2 kcal/mol)**

{"isomer": "CC/C(=N\\CCc1ccccc1)OC", "delta_h_relative_to_the_lowest_isomer_listed_kcal_per_mol": 0.0}
{"isomer": "CC/C(=N/CCc1ccccc1)OC", "delta_h_relative_to_the_lowest_isomer_listed_kcal_per_mol": 3.7}

**C6H12N2O3 (±0.2 kcal/mol)**

{"isomer": "CO/C(COC(C)=O)=N\\CN", "delta_h_relative_to_the_lowest_isomer_listed_kcal_per_mol": 3.8}
{"isomer": "CO/C(COC(C)=O)=N/CN", "delta_h_relative_to_the_lowest_isomer_listed_kcal_per_mol": 0.0}

**C11H14OS (±0.2 kcal/mol)**

{"isomer": "COCc1cccc(/C=C\\SC)c1", "delta_h_relative_to_the_lowest_isomer_listed_kcal_per_mol": 0.2}
{"isomer": "COCc1cccc(/C=C/SC)c1", "delta_h_relative_to_the_lowest_isomer_listed_kcal_per_mol": 0.0}

**C14H19NO2S2 (±0.3 kcal/mol)**

{"isomer": "O=S(=O)(Nc1ccccc1)[C@@]12CCCC[C@H]1CSC2", "delta_h_relative_to_the_lowest_isomer_listed_kcal_per_mol": 2.8}
{"isomer": "O=S(=O)(Nc1ccccc1)[C@@]12CCCC[C@@H]1CSC2", "delta_h_relative_to_the_lowest_isomer_listed_kcal_per_mol": 0.0}

**C9H12O (±0.2 kcal/mol)**

{"isomer": "C=C(C)/C=C/[C@@H](O)C#CC", "delta_h_relative_to_the_lowest_isomer_listed_kcal_per_mol": 0.0}
{"isomer": "C=C(C)/C=C\\[C@@H](O)C#CC", "delta_h_relative_to_the_lowest_isomer_listed_kcal_per_mol": 3.3}